Diels-Alder reaction with 1,3-butadiene with C=CC=C by substituent, computed (isolated molecules, 298.15 K, ±0.5 kcal/mol)

substituent      molecule                 product                 reaction enthalpy (kcal/mol)
acetoxy          C=CCOC(C)=O              CC(=O)OCC1CC=CCC1       -41.0
4-methoxyphenyl  C=CCc1ccc(OC)cc1         COc1ccc(CC2CC=CCC2)cc1  -40.3
hydroxymethyl    C=CCCO                   OCCC1CC=CCC1            -38.2
oxiranyl         allyloxirane, C=CCC1CO1  C1=CCC(CC2CO2)CC1       -39.9
bromo            C=CCBr                   BrCC1CC=CCC1            -40.6
methoxycarbonyl  C=CCC(=O)OC              COC(=O)CC1CC=CCC1       -40.8
dimethylamino    C=CCN(C)C                CN(C)CC1CC=CCC1         -39.6
dihydroxyboryl   C=CCB(O)O                OB(O)CC1CC=CCC1         -37.8